**Bond lengths and angles, calculated (gas phase, atoms numbered as in the SMILES, hydrogens last)**

**c1nc(N[C@@H]2C[C@@H]3[C@H]4CN[C@@H]4O[C@H]3C2)c[nH]1**

bond: length (Å)
- C1:N2: 1.314
- N2:C3: 1.372
- C3-N4: 1.388
- N4-C5: 1.451
- C5-C6: 1.561
- C6-C7: 1.516
- C7-C8: 1.515
- C8-C9: 1.553
- C9-N10: 1.518
- N10-C11: 1.478
- C11-O12: 1.421
- O12-C13: 1.444
- C13-C14: 1.508
- C3:C15: 1.373
- C15:N16: 1.385
- N16:C1: 1.350
- C14-C5: 1.566
- C13-C7: 1.553
- C11-C8: 1.500

angle: value (degrees)
- N2-C1-N16: 112.0
- C1-N2-C3: 105.2
- N2-C3-N4: 119.9
- N2-C3-C15: 110.8
- N4-C3-C15: 129.3
- C3-N4-C5: 117.1
- N4-C5-C6: 110.0
- N4-C5-C14: 111.2
- C6-C5-C14: 107.1
- C5-C6-C7: 102.4
- C6-C7-C8: 132.2
- C6-C7-C13: 99.2
- C8-C7-C13: 94.3
- C7-C8-C9: 146.9

**c1nc(N[C@@H]2C[C@H]3[C@@H]4CN[C@@H]4O[C@@H]3C2)c[nH]1**

bond: length (Å)
- C1:N2: 1.314
- N2:C3: 1.372
- C3-N4: 1.387
- N4-C5: 1.451
- C5-C6: 1.569
- C6-C7: 1.517
- C7-C8: 1.519
- C8-C9: 1.539
- C9-N10: 1.482
- N10-C11: 1.462
- C11-O12: 1.425
- O12-C13: 1.417
- C13-C14: 1.510
- C3:C15: 1.373
- C15:N16: 1.386
- N16:C1: 1.351
- C14-C5: 1.556
- C13-C7: 1.512
- C11-C8: 1.558

angle: value (degrees)
- N2-C1-N16: 112.0
- C1-N2-C3: 105.3
- N2-C3-N4: 120.0
- N2-C3-C15: 110.8
- N4-C3-C15: 129.2
- C3-N4-C5: 116.9
- N4-C5-C6: 111.1
- N4-C5-C14: 110.0
- C6-C5-C14: 106.7
- C5-C6-C7: 101.8
- C6-C7-C8: 129.5
- C6-C7-C13: 101.2
- C8-C7-C13: 101.1
- C7-C8-C9: 115.9

**CC(=O)N[C@@](C)(c1ccncn1)[C@H](C(=O)O)[Si](C)(C)C**

bond: length (Å)
- C1-C2: 1.505
- C2=O3: 1.232
- C2-N4: 1.340
- N4-C5: 1.462
- C5-C6: 1.538
- C5-C7: 1.532
- C7:C8: 1.394
- C8:C9: 1.382
- C9:N10: 1.339
- N10:C11: 1.325
- C11:N12: 1.337
- C5-C13: 1.561
- C13-C14: 1.523
- C14=O15: 1.208
- C14-O16: 1.328
- C13-Si17: 1.914
- Si17-C18: 1.869
- Si17-C19: 1.863
- Si17-C20: 1.866
- N12:C7: 1.331

angle: value (degrees)
- C1-C2-O3: 120.2
- C1-C2-N4: 116.0
- O3-C2-N4: 123.8
- C2-N4-C5: 126.6
- N4-C5-C6: 109.9
- N4-C5-C7: 105.4
- N4-C5-C13: 114.6
- C6-C5-C7: 106.5
- C6-C5-C13: 112.4
- C7-C5-C13: 107.5
- C5-C7-C8: 121.0
- C5-C7-N12: 118.4
- C8-C7-N12: 120.6
- C7-C8-C9: 117.2

**CC(C)(C)c1cnc(F)cn1**

bond: length (Å)
- C1-C2: 1.526
- C2-C3: 1.531
- C2-C4: 1.531
- C2-C5: 1.518
- C5:C6: 1.390
- C6:N7: 1.342
- N7:C8: 1.301
- C8-F9: 1.331
- C8:C10: 1.393
- C10:N11: 1.323
- N11:C5: 1.345

angle: value (degrees)
- C1-C2-C3: 109.2
- C1-C2-C4: 109.3
- C1-C2-C5: 111.9
- C3-C2-C4: 109.4
- C3-C2-C5: 108.4
- C4-C2-C5: 108.5
- C2-C5-C6: 124.0
- C2-C5-N11: 116.2
- C6-C5-N11: 119.8
- C5-C6-N7: 122.6
- C6-N7-C8: 115.5
- N7-C8-F9: 117.3
- N7-C8-C10: 124.0
- F9-C8-C10: 118.8

**Cc1ccc(C[P@@H]C(C)C)cc1**

bond: length (Å)
- C1-C2: 1.503
- C2:C3: 1.392
- C3:C4: 1.392
- C4:C5: 1.393
- C5-C6: 1.499
- C6-P7: 1.861
- P7-C8: 1.852
- C8-C9: 1.526
- C8-C10: 1.525
- C5:C11: 1.396
- C11:C12: 1.388
- C12:C2: 1.396

angle: value (degrees)
- C1-C2-C3: 121.3
- C1-C2-C12: 120.8
- C3-C2-C12: 117.9
- C2-C3-C4: 121.0
- C3-C4-C5: 121.0
- C4-C5-C6: 121.3
- C4-C5-C11: 117.9
- C6-C5-C11: 120.8
- C5-C6-P7: 115.9
- C6-P7-C8: 102.1
- P7-C8-C9: 108.9
- P7-C8-C10: 109.8
- C9-C8-C10: 110.9
- C5-C11-C12: 121.0

**CCc1ncccc1CF**

bond: length (Å)
- C1-C2: 1.529
- C2-C3: 1.504
- C3:N4: 1.336
- N4:C5: 1.335
- C5:C6: 1.386
- C6:C7: 1.388
- C7:C8: 1.388
- C8-C9: 1.503
- C9-F10: 1.383
- C8:C3: 1.401

angle: value (degrees)
- C1-C2-C3: 111.1
- C2-C3-N4: 115.7
- C2-C3-C8: 121.8
- N4-C3-C8: 122.4
- C3-N4-C5: 118.2
- N4-C5-C6: 123.4
- C5-C6-C7: 118.4
- C6-C7-C8: 119.0
- C7-C8-C9: 121.0
- C7-C8-C3: 118.6
- C9-C8-C3: 120.4
- C8-C9-F10: 110.6